Tautomers (computed, gas phase, 298.15 K, machine-learned potential, ±0.4 kcal/mol)

tautomer A	tautomer B	ΔH (A to B) (kcal/mol)	ΔG (A to B) (kcal/mol)
CN(CN)C(O)=CBr	CN(CN)C(=O)CBr	-19.7	-20.5